**Computed bonds broken and formed (gas phase, 298.15 K, bond dissociation enthalpies in kcal/mol, machine-learned potential, ±0.5 kcal/mol)**

O=C(C=CCS)CCl + C -> CSCC=CC(=O)CCl + [H][H]
Broken: S-H in O=C(C=CCS)CCl 88.0, C-H in C 104.7
Formed: S-C in CSCC=CC(=O)CCl 75.6, H-H in [H][H] 104.1
ΔH = 192.7 - 179.7 = 13.0 kcal/mol

O=CCC(=O)C=CCO + BrBr -> OCC=CBr + O=CCC(=O)Br
Broken: C-C in O=CCC(=O)C=CCO 97.6, Br-Br in BrBr 46.0
Formed: C-Br in OCC=CBr 80.1, C-Br in O=CCC(=O)Br 68.2
ΔH = 143.6 - 148.3 = -4.7 kcal/mol

O=CCC(=O)C=CCS + S -> SC=CCS + O=CCC=O
Broken: C-C in O=CCC(=O)C=CCS 97.7, S-H in S 90.9
Formed: C-S in SC=CCS 86.8, C-H in O=CCC=O 89.1
ΔH = 188.6 - 175.9 = 12.7 kcal/mol